# Calculated conformers (isolated molecules, atoms numbered as in the SMILES, hydrogens last, ±0.1 kcal/mol)

## C=C(C)/C=C\C=N\O

conformer,shape,energy above the lowest (kcal/mol)
1,C1-C2-C4-C5 -180°; C4-C5-C6-N7 -180°; C6-N7-O8-H17 -180°,0.00
2,C1-C2-C4-C5 47°; C4-C5-C6-N7 -176°; C6-N7-O8-H17 180°,0.45
3,C1-C2-C4-C5 -174°; C4-C5-C6-N7 48°; C6-N7-O8-H17 -177°,4.33
4,C1-C2-C4-C5 73°; C4-C5-C6-N7 39°; C6-N7-O8-H17 -178°,6.16

## C=C(C)/C=C/C=N/OC(C)=O

conformer,shape,energy above the lowest (kcal/mol)
1,C1-C2-C4-C5 180°; C4-C5-C6-N7 180°; C6-N7-O8-C9 -180°; N7-O8-C9-C10 0°,0.00
2,C1-C2-C4-C5 180°; C4-C5-C6-N7 180°; C6-N7-O8-C9 -178°; N7-O8-C9-C10 -177°,0.32
3,C1-C2-C4-C5 -180°; C4-C5-C6-N7 1°; C6-N7-O8-C9 -180°; N7-O8-C9-C10 0°,3.14
4,C1-C2-C4-C5 180°; C4-C5-C6-N7 0°; C6-N7-O8-C9 180°; N7-O8-C9-C10 -180°,3.20
5,C1-C2-C4-C5 32°; C4-C5-C6-N7 -179°; C6-N7-O8-C9 -179°; N7-O8-C9-C10 0°,3.22

## C=C(C)/C=C/C=N\OC(C)=O

conformer,shape,energy above the lowest (kcal/mol)
1,C1-C2-C4-C5 180°; C4-C5-C6-N7 180°; C6-N7-O8-C9 179°; N7-O8-C9-C10 1°,0.00
2,C1-C2-C4-C5 -180°; C4-C5-C6-N7 180°; C6-N7-O8-C9 179°; N7-O8-C9-C10 180°,0.98
3,C1-C2-C4-C5 180°; C4-C5-C6-N7 1°; C6-N7-O8-C9 178°; N7-O8-C9-C10 -1°,3.08
4,C1-C2-C4-C5 -31°; C4-C5-C6-N7 -179°; C6-N7-O8-C9 -180°; N7-O8-C9-C10 0°,3.39
5,C1-C2-C4-C5 33°; C4-C5-C6-N7 179°; C6-N7-O8-C9 180°; N7-O8-C9-C10 180°,4.26

## C=C(C)/C=C\C=N/OC(C)=O

conformer,shape,energy above the lowest (kcal/mol)
1,C1-C2-C4-C5 47°; C4-C5-C6-N7 -172°; C6-N7-O8-C9 -178°; N7-O8-C9-C10 0°,0.00
2,C1-C2-C4-C5 -180°; C4-C5-C6-N7 180°; C6-N7-O8-C9 -180°; N7-O8-C9-C10 0°,0.03
3,C1-C2-C4-C5 180°; C4-C5-C6-N7 180°; C6-N7-O8-C9 177°; N7-O8-C9-C10 179°,0.84
4,C1-C2-C4-C5 -46°; C4-C5-C6-N7 170°; C6-N7-O8-C9 171°; N7-O8-C9-C10 173°,0.95

## C=C(C)/C=C/C=N\c1ccc(C)cc1

conformer,shape,energy above the lowest (kcal/mol)
1,C1-C2-C4-C5 180°; C4-C5-C6-N7 180°; C6-N7-C8-C9 92°,0.00
2,C1-C2-C4-C5 28°; C4-C5-C6-N7 180°; C6-N7-C8-C9 -117°,3.20
3,C1-C2-C4-C5 31°; C4-C5-C6-N7 179°; C6-N7-C8-C9 86°,3.34
4,C1-C2-C4-C5 -179°; C4-C5-C6-N7 -19°; C6-N7-C8-C9 108°,3.86
5,C1-C2-C4-C5 -180°; C4-C5-C6-N7 20°; C6-N7-C8-C9 75°,3.91

## C=C(C)/C=C/C=N\c1cccs1

conformer,shape,energy above the lowest (kcal/mol)
1,C1-C2-C4-C5 180°; C4-C5-C6-N7 -177°; C6-N7-C8-C9 51°,0.00
2,C1-C2-C4-C5 180°; C4-C5-C6-N7 179°; C6-N7-C8-C9 86°,0.73
3,C1-C2-C4-C5 29°; C4-C5-C6-N7 -177°; C6-N7-C8-C9 49°,3.30
4,C1-C2-C4-C5 32°; C4-C5-C6-N7 -179°; C6-N7-C8-C9 -90°,4.14
5,C1-C2-C4-C5 -180°; C4-C5-C6-N7 24°; C6-N7-C8-C9 72°,4.87